Calculated tautomers (gas phase, 298.15 K, machine-learned potential, ±2 kJ/mol)

tautomer A                          tautomer B                          ΔH (A to B) (kJ/mol)  ΔG (A to B) (kJ/mol)  B at equilibrium (%)
CC(C)(C)c1ccc2nc(C(F)(F)F)[nH]c2c1  CC(C)(C)c1ccc2[nH]c(C(F)(F)F)nc2c1  0                     0                     46
CC(=O)ONC(=O)NC1CC1                 C=C(O)ONC(O)=NC1CC1                 165                   169                   <1
CC(=O)ONC(=O)NC1CC1                 C=C(O)ONC(=O)NC1CC1                 101                   102                   <1
CC(=O)ONC(=O)NC1CC1                 C=C(O)ON=C(O)NC1CC1                 132                   134                   <1
CC(=O)ONC(=O)NC1CC1                 CC(=O)ONC(O)=NC1CC1                 62                    63                    <1
CC(C)(C)c1nc(C2CC2)c[nH]1           CC(C)(C)c1ncc(C2CC2)[nH]1           6                     6                     9
O=C(NC1CCCCCC1)c1ccnnn1             OC(=NC1CCCCCC1)c1ccnnn1             55                    55                    <1